Conformers of O[C@@H](C[SiH3])c1cccs1 (calculated, isolated molecules, atoms numbered as in the SMILES, hydrogens last, ±0.4 kJ/mol)

| conformer | shape | relative energy (kJ/mol) |
| --- | --- | --- |
| 1 | H10-O1-C2-C3 -173°; O1-C2-C3-Si4 179°; O1-C2-C5-C6 127° | 0.0 |
| 2 | H10-O1-C2-C3 -174°; O1-C2-C3-Si4 -53°; O1-C2-C5-C6 120° | 1.8 |
| 3 | H10-O1-C2-C3 -173°; O1-C2-C3-Si4 179°; O1-C2-C5-C6 -51° | 4.0 |
| 4 | H10-O1-C2-C3 -178°; O1-C2-C3-Si4 -54°; O1-C2-C5-C6 -31° | 4.3 |
| 5 | H10-O1-C2-C3 47°; O1-C2-C3-Si4 174°; O1-C2-C5-C6 131° | 5.6 |